# Conformers (calculated, isolated molecules, atoms numbered as in the SMILES, hydrogens last, ±0.1 kcal/mol)

## C=C[C@@]12[C@@H](CCCN[C@@]1(C)C(N)=O)[C@](F)(/C=C/CN)CC2(Br)Br

| conformer | shape | ΔE (kcal/mol) |
| --- | --- | --- |
| 1 | C1-C2-C3-C4 -20°; N8-C9-C11-N12 -102°; C9-C11-N12-H38 -18°; C4-C14-C16-C17 114°; C16-C17-C18-N19 -7° | 0.00 |
| 2 | C1-C2-C3-C4 8°; N8-C9-C11-N12 118°; C9-C11-N12-H38 176°; C4-C14-C16-C17 115°; C16-C17-C18-N19 8° | 1.06 |
| 3 | C1-C2-C3-C4 -125°; N8-C9-C11-N12 -62°; C9-C11-N12-H38 22°; C4-C14-C16-C17 -29°; C16-C17-C18-N19 121° | 1.21 |
| 4 | C1-C2-C3-C4 -16°; N8-C9-C11-N12 51°; C9-C11-N12-H38 -13°; C4-C14-C16-C17 118°; C16-C17-C18-N19 -4° | 1.92 |
| 5 | C1-C2-C3-C4 16°; N8-C9-C11-N12 121°; C9-C11-N12-H38 172°; C4-C14-C16-C17 117°; C16-C17-C18-N19 123° | 3.64 |

## C=C[C@@]12[C@@H](CCCN[C@]1(C)C(N)=O)[C@@](F)(/C=C/CN)CC2(Br)Br

| conformer | shape | ΔE (kcal/mol) |
| --- | --- | --- |
| 1 | C1-C2-C3-C4 -3°; N8-C9-C11-N12 -23°; C9-C11-N12-H38 -26°; C4-C14-C16-C17 113°; C16-C17-C18-N19 -1° | 0.00 |
| 2 | C1-C2-C3-C4 -12°; N8-C9-C11-N12 27°; C9-C11-N12-H38 -177°; C4-C14-C16-C17 122°; C16-C17-C18-N19 123° | 1.33 |
| 3 | C1-C2-C3-C4 15°; N8-C9-C11-N12 -25°; C9-C11-N12-H38 -20°; C4-C14-C16-C17 128°; C16-C17-C18-N19 114° | 1.80 |
| 4 | C1-C2-C3-C4 123°; N8-C9-C11-N12 172°; C9-C11-N12-H38 26°; C4-C14-C16-C17 -117°; C16-C17-C18-N19 124°; hydrogen bond N8-H···O13 2.00 Å | 3.21 |
| 5 | C1-C2-C3-C4 -8°; N8-C9-C11-N12 143°; C9-C11-N12-H38 -18°; C4-C14-C16-C17 108°; C16-C17-C18-N19 -7° | 3.39 |